Electron affinities of radicals (computed, isolated molecules, 298.15 K, from a machine-learned potential, ±2 kJ/mol):

| radical | anion | electron affinity (kJ/mol) |
| --- | --- | --- |
| CCN1CCOC(C[O])C1 | CCN1CCOC(C[O-])C1 | 195 |